## Computed reaction thermochemistry (gas phase, 298.15 K, machine-learned potential, ±3 kJ/mol)

reaction,ΔH (kJ/mol)
CCSCN(C)C + fluoroform (FC(F)F) → CN(C)CSCC(F)(F)F + methane (C),-35.8
CN(C)CS(=O)CC(F)(F)F + water (O) → CN(C)CSCC(F)(F)F + hydrogen peroxide (OO),196.5
CN(C)CSC(Cl)C1CC1 + hydrogen chloride (Cl) → CN(C)CSCC1CC1 + chlorine (ClCl),126.4
methylcyclopropane (CC1CC1) + CSCN(C)C → CN(C)CSCC1CC1 + methane (C),-19.2
CN(C)CSCC=NO + water (O) → CN(C)CSCC=O + hydroxylamine (NO),49.6
CN(C)CSC(Cl)C=O + hydrogen chloride (Cl) → CN(C)CSCC=O + chlorine (ClCl),116.0
CCSCN(C)C + fluoromethane (CF) → CN(C)CSCCF + methane (C),-25.0
CN(C)CSC(Cl)CF + hydrogen chloride (Cl) → CN(C)CSCCF + chlorine (ClCl),116.1
CCSCN(C)C + methylamine (CN) → CN(C)CSCCN + methane (C),-26.0
CN(C)CS(=O)CCN + water (O) → CN(C)CSCCN + hydrogen peroxide (OO),209.5
CN(CCl)CSCCl + hydrogen chloride (Cl) → CN(C)CSCCl + chlorine (ClCl),134.3
CN(C)CS(=O)CCl + water (O) → CN(C)CSCCl + hydrogen peroxide (OO),202.1